# Calculated electron affinities of radicals (gas phase, 298.15 K, ±0.5 kcal/mol)

radical: anion | electron affinity (kcal/mol)
C1CCC2CC[N]CCC2CSC1: C1CCC2CC[N-]CCC2CSC1 | 20.7
CC(=N)[N]C(C)=O: CC(=N)[N-]C(C)=O | 71.7
[CH2]C(=O)NC(C)=N: [CH2-]C(=O)NC(C)=N | 46.2
COC(=O)c1ccc([N]C(C)=O)nc1: COC(=O)c1ccc([N-]C(C)=O)nc1 | 72.8
[CH2]C(=O)Nc1ccc(C(=O)OC)cn1: [CH2-]C(=O)Nc1ccc(C(=O)OC)cn1 | 53.5
COC(=O)[CH]C#CCC(=O)O: COC(=O)[CH-]C#CCC(=O)O | 58.8
COC(=O)CC#C[CH]C(=O)O: COC(=O)CC#C[CH-]C(=O)O | 51.4
COC(=O)CC#CCC([O])=O: COC(=O)CC#CCC(=O)[O-] | 86.0
[CH2]C(=O)OC=CCCC: [CH2-]C(=O)OC=CCCC | 49.1
[C]#CC1CCN(O)CC1: [C-]#CC1CCN(O)CC1 | 71.6
C#CC1CCN([O])CC1: C#CC1CCN([O-])CC1 | 17.1
NC[N]S(=O)(=O)CC(=O)O: NC[N-]S(=O)(=O)CC(=O)O | 89.9
NCNS(=O)(=O)[CH]C(=O)O: NCNS(=O)(=O)[CH-]C(=O)O | 77.5
NCNS(=O)(=O)CC([O])=O: NCNS(=O)(=O)CC(=O)[O-] | 98.9
CP(C)(=O)CC([O])CBr: CP(C)(=O)CC([O-])CBr | 69.1
CC#C[C](O)C(=O)CO: CC#C[C-](O)C(=O)CO | 44.5
CC#CC([O])C(=O)CO: CC#CC([O-])C(=O)CO | 72.0
CC#CC(O)C(=O)[CH]O: CC#CC(O)C(=O)[CH-]O | 43.8
[O]P(=O)(O)OC1CC([N+](=O)[O-])CO1: O=[N+]([O-])C1COC(OP(=O)([O-])O)C1 | 111.3